Distorted molecules, computed forces (eV/Å, ±0.009) and positions (Å). Atoms in the order of the SMILES, hydrogens last

## O=[N+]([O-])c1ccc(/C=C/C=C/Cl)cc1

Energy above the relaxed shape: 1.24 eV

22
forces, positions
O -0.65 0.71 -0.44 -2.32 4.07 -1.58
N 4.77 0.13 0.19 -1.15 3.90 -1.66
O -3.46 -1.92 0.83 -0.20 4.71 -2.06
C -1.38 1.77 -0.61 -0.58 2.57 -1.11
C -1.41 -0.97 -0.17 -1.47 1.69 -0.54
C 5.24 4.82 -3.10 -1.07 0.44 -0.09
C -0.26 -0.64 1.96 0.33 0.16 -0.22
C -4.91 0.11 -0.39 0.94 -1.06 0.34
C 1.73 0.37 0.52 0.18 -2.09 0.84
C -3.81 -0.92 0.30 0.84 -3.26 1.39
C 0.16 0.61 -0.06 0.12 -4.29 1.90
Cl -0.01 0.23 -0.11 0.84 -5.73 2.53
C 0.84 0.28 -1.71 1.21 1.15 -0.61
C 0.94 -0.93 0.62 0.76 2.36 -1.17
H 0.29 0.23 0.17 -2.53 1.92 -0.56
H -3.94 -3.93 2.42 -1.66 -0.18 0.32
H 3.35 -0.59 -0.05 1.93 -1.08 0.24
H -0.19 0.09 -0.31 -0.88 -2.02 1.00
H 3.03 -0.13 -0.17 1.84 -3.35 1.33
H 0.37 0.07 -0.13 -0.97 -4.29 2.00
H -0.83 0.25 0.37 2.29 0.90 -0.73
H 0.13 0.35 -0.14 1.44 3.06 -1.59

Bond to hydrogen, length, relaxed length, force on H away from its neighbour:
C5–H15 1.08 1.08 -0.24
C6–H16 0.95 1.08 6.06
C8–H17 1.00 1.08 3.35
C9–H18 1.07 1.09 0.15
C10–H19 1.01 1.08 3.03
C11–H20 1.09 1.08 -0.38
C13–H21 1.12 1.08 -0.90
C14–H22 1.06 1.08 0.37

## CC(C)[C@H](C#N)Cc1ccc(C#N)cc1

Energy above the relaxed shape: 0.74 eV

29
forces, positions
C 1.13 -0.15 0.50 0.37 -0.31 3.37
C 0.51 -0.59 1.28 1.35 -0.45 2.19
C -0.03 0.23 -2.63 2.68 0.25 2.53
C 0.17 -2.33 -1.12 0.77 0.07 0.89
C -0.70 3.50 -0.02 0.49 1.45 0.98
N 0.27 -1.30 0.02 0.23 2.59 1.02
C 2.70 -1.20 -0.91 -0.52 -0.71 0.45
C -0.92 0.89 0.58 -0.88 -0.43 -0.97
C -0.39 0.90 -0.72 -0.36 -1.19 -2.00
C 0.94 -1.92 -2.96 -0.71 -0.81 -3.30
C -0.05 0.60 1.29 -1.56 0.24 -3.62
C 1.70 -1.81 6.54 -1.91 0.60 -4.97
N -1.39 1.37 -6.10 -2.14 0.81 -6.04
C -1.08 0.96 -0.96 -2.06 0.99 -2.53
C 1.22 -1.66 -1.15 -1.75 0.68 -1.22
H -0.33 -0.27 0.11 -0.54 -0.85 3.19
H -0.59 0.20 -0.85 0.87 -0.67 4.30
H -0.10 0.18 0.02 0.14 0.74 3.52
H -0.19 0.59 -0.07 1.57 -1.53 2.05
H -0.60 0.00 1.03 3.39 0.14 1.65
H -0.19 0.23 0.15 2.55 1.31 2.67
H 0.64 -0.62 1.17 3.11 -0.16 3.39
H -0.38 0.11 0.32 1.54 -0.07 0.10
H -1.67 0.44 1.11 -1.26 -0.50 1.14
H -0.24 0.66 0.05 -0.25 -1.79 0.55
H -0.23 0.18 0.19 0.32 -2.03 -1.86
H -0.59 1.06 1.97 -0.31 -1.42 -4.22
H 0.67 -0.73 0.46 -2.75 1.83 -2.79
H -0.27 0.48 0.70 -2.16 1.24 -0.42

Bond to hydrogen, length, relaxed length, force on H away from its neighbour:
C1–H16 1.07 1.08 0.40
C1–H17 1.12 1.09 -1.04
C1–H18 1.09 1.09 0.20
C2–H19 1.11 1.09 -0.60
C3–H20 1.14 1.09 -1.17
C3–H21 1.08 1.09 0.27
C3–H22 1.05 1.09 1.47
C4–H23 1.11 1.10 -0.50
C7–H24 1.03 1.09 2.03
C7–H25 1.12 1.09 -0.69
C9–H26 1.09 1.09 -0.26
C10–H27 1.17 1.08 -2.30
C14–H28 1.12 1.09 -1.07
C15–H29 1.06 1.09 0.89